Bond lengths and angles, calculated (gas phase, atoms numbered as in the SMILES, hydrogens last)

**C=C(O)CO/C=C\c1ccccc1**

bond	length (Å)
C1=C2	1.331
C2-O3	1.360
C2-C4	1.499
C4-O5	1.428
O5-C6	1.365
C6=C7	1.338
C7-C8	1.462
C8:C9	1.401
C9:C10	1.388
C10:C11	1.390
C11:C12	1.391
C12:C13	1.389
C13:C8	1.402

angle	value (degrees)
C1-C2-O3	121.6
C1-C2-C4	123.8
O3-C2-C4	114.6
C2-C4-O5	110.8
C4-O5-C6	114.1
O5-C6-C7	123.5
C6-C7-C8	129.5
C7-C8-C9	117.9
C7-C8-C13	124.0
C9-C8-C13	118.1
C8-C9-C10	121.3
C9-C10-C11	120.0
C10-C11-C12	119.4
C11-C12-C13	120.7

**O=C(O[C@]12CCCC[C@H]1CNCO2)[C@H]1CCN[C@@H]1CCO**

bond	length (Å)
O1=C2	1.202
C2-O3	1.351
O3-C4	1.458
C4-C5	1.518
C5-C6	1.524
C6-C7	1.522
C7-C8	1.523
C8-C9	1.528
C9-C10	1.531
C10-N11	1.461
N11-C12	1.430
C12-O13	1.435
C2-C14	1.510
C14-C15	1.534
C15-C16	1.533
C16-N17	1.466
N17-C18	1.467
C18-C19	1.518
C19-C20	1.527
C20-O21	1.415
C9-C4	1.536
C18-C14	1.563
O13-C4	1.394

angle	value (degrees)
O1-C2-O3	125.5
O1-C2-C14	125.7
O3-C2-C14	108.8
C2-O3-C4	121.2
O3-C4-C5	110.6
O3-C4-C9	102.9
O3-C4-O13	110.7
C5-C4-C9	112.8
C5-C4-O13	108.4
C9-C4-O13	111.3
C4-C5-C6	111.8
C5-C6-C7	110.9
C6-C7-C8	110.0
C7-C8-C9	112.3

**O=C(O[C@]12CCCC[C@@H]1CNCO2)[C@H]1CCN[C@H]1CCO**

bond	length (Å)
O1=C2	1.202
C2-O3	1.355
O3-C4	1.465
C4-C5	1.521
C5-C6	1.525
C6-C7	1.526
C7-C8	1.525
C8-C9	1.525
C9-C10	1.528
C10-N11	1.462
N11-C12	1.417
C12-O13	1.449
C2-C14	1.511
C14-C15	1.543
C15-C16	1.549
C16-N17	1.467
N17-C18	1.470
C18-C19	1.520
C19-C20	1.520
C20-O21	1.420
C9-C4	1.529
C18-C14	1.552
O13-C4	1.390

angle	value (degrees)
O1-C2-O3	125.3
O1-C2-C14	124.2
O3-C2-C14	110.5
C2-O3-C4	120.5
O3-C4-C5	111.3
O3-C4-C9	103.8
O3-C4-O13	108.7
C5-C4-C9	110.2
C5-C4-O13	110.1
C9-C4-O13	112.7
C4-C5-C6	111.5
C5-C6-C7	111.1
C6-C7-C8	111.2
C7-C8-C9	111.7

**Cc1ccc2cccc(C)c2c1**

bond	length (Å)
C1-C2	1.501
C2:C3	1.417
C3:C4	1.369
C4:C5	1.417
C5:C6	1.416
C6:C7	1.369
C7:C8	1.412
C8:C9	1.374
C9-C10	1.502
C9:C11	1.427
C11:C12	1.419
C12:C2	1.374
C11:C5	1.419

angle	value (degrees)
C1-C2-C3	119.6
C1-C2-C12	121.6
C3-C2-C12	118.8
C2-C3-C4	120.9
C3-C4-C5	121.0
C4-C5-C6	121.5
C4-C5-C11	118.9
C6-C5-C11	119.7
C5-C6-C7	120.2
C6-C7-C8	120.1
C7-C8-C9	121.7
C8-C9-C10	120.5
C8-C9-C11	118.9
C10-C9-C11	120.5

**C[S@](=O)[C@H]1CC1=O**

bond	length (Å)
C1-S2	1.796
S2=O3	1.481
S2-C4	1.797
C4-C5	1.566
C5-C6	1.461
C6=O7	1.193
C6-C4	1.475

angle	value (degrees)
C1-S2-O3	106.0
C1-S2-C4	95.7
O3-S2-C4	105.7
S2-C4-C5	115.5
S2-C4-C6	119.6
C5-C4-C6	57.3
C4-C5-C6	58.2
C5-C6-O7	148.8
C5-C6-C4	64.5
O7-C6-C4	146.6

**C#CC[P@](CNC(=O)Nc1ccco1)c1sc(S)nc1SCC#N**

bond	length (Å)
C1#C2	1.207
C2-C3	1.454
C3-P4	1.861
P4-C5	1.882
C5-N6	1.440
N6-C7	1.374
C7=O8	1.218
C7-N9	1.378
N9-C10	1.380
C10:C11	1.361
C11:C12	1.439
C12:C13	1.351
C13:O14	1.371
P4-C15	1.823
C15:S16	1.733
S16:C17	1.722
C17-S18	1.750
C17:N19	1.301
N19:C20	1.375
C20-S21	1.755
S21-C22	1.818
C22-C23	1.457
C23#N24	1.156
O14:C10	1.353
C20:C15	1.377

angle	value (degrees)
C1-C2-C3	176.9
C2-C3-P4	117.2
C3-P4-C5	99.6
C3-P4-C15	105.2
C5-P4-C15	99.8
P4-C5-N6	117.2
C5-N6-C7	118.2
N6-C7-O8	123.4
N6-C7-N9	113.8
O8-C7-N9	122.7
C7-N9-C10	121.7
N9-C10-C11	135.2
N9-C10-O14	113.3
C11-C10-O14	111.5